Calculated positions (Å), a relaxed molecule. Atoms in the order of the SMILES, hydrogens last

## Nc1ccc([C@H](Br)CO)cc1

{"atoms": ["N", "C", "C", "C", "C", "C", "Br", "C", "O", "C", "C", "H", "H", "H", "H", "H", "H", "H", "H", "H", "H"],
 "positions": [[-1.715, -3.044, 1.437], [-0.97, -1.995, 0.9], [-0.361, -2.118, -0.348], [0.335, -1.049, -0.897], [0.437, 0.167, -0.225], [1.147, 1.312, -0.864], [2.692, 1.885, 0.233], [0.265, 2.528, -1.086], [0.919, 3.567, -1.772], [-0.173, 0.283, 1.025], [-0.868, -0.778, 1.581], [-1.457, -3.956, 1.099], [-1.797, -3.029, 2.438], [-0.43, -3.053, -0.888], [0.808, -1.165, -1.864], [1.602, 1.013, -1.804], [-0.569, 2.216, -1.715], [-0.141, 2.866, -0.128], [1.693, 3.81, -1.256], [-0.084, 1.206, 1.583], [-1.332, -0.669, 2.552]]}

Bonds of each atom but hydrogen, with their lengths:
N1: C2 1.394, H12 1.006, H13 1.004
C2: N1 1.394, C3 1.394, C11 1.398
C3: C2 1.394, C4 1.389, H14 1.082
C4: C3 1.389, C5 1.393, H15 1.083
C5: C4 1.393, C6 1.491, C10 1.396
C6: C5 1.491, Br7 1.980, C8 1.519, H16 1.086
Br7: C6 1.980
C8: C6 1.519, O9 1.406, H17 1.090, H18 1.094
O9: C8 1.406, H19 0.961
C10: C5 1.396, C11 1.385, H20 1.082
C11: C2 1.398, C10 1.385, H21 1.082

Angles: N1–C2–C3 121°, N1–C2–C11 120°, C3–C2–C11 119°, C2–C3–C4 120°, C3–C4–C5 121°, C4–C5–C6 120°, C4–C5–C10 118°, C6–C5–C10 122°, C5–C6–Br7 111°, C5–C6–C8 114°, Br7–C6–C8 108°, C6–C8–O9 113°, C5–C10–C11 121°, C2–C11–C10 121°

C6 [C@H]: H16, Br7, C8 anticlockwise seen from C5